Torsional profiles (calculated, isolated molecules, the rest relaxed at each angle, atoms numbered as in the SMILES, hydrogens last, ±0.004 eV)

C/[N+]([O-])=C/S:

{"n2_c4_s5_h10_angle_degrees": -165, "torsional_energy_ev": 0.125}
{"n2_c4_s5_h10_angle_degrees": -150, "torsional_energy_ev": 0.179}
{"n2_c4_s5_h10_angle_degrees": -135, "torsional_energy_ev": 0.241}
{"n2_c4_s5_h10_angle_degrees": -120, "torsional_energy_ev": 0.288}
{"n2_c4_s5_h10_angle_degrees": -105, "torsional_energy_ev": 0.377}
{"n2_c4_s5_h10_angle_degrees": -90, "torsional_energy_ev": 0.367}
{"n2_c4_s5_h10_angle_degrees": -75, "torsional_energy_ev": 0.263}
{"n2_c4_s5_h10_angle_degrees": -60, "torsional_energy_ev": 0.203}
{"n2_c4_s5_h10_angle_degrees": -45, "torsional_energy_ev": 0.132}
{"n2_c4_s5_h10_angle_degrees": -30, "torsional_energy_ev": 0.060}
{"n2_c4_s5_h10_angle_degrees": -15, "torsional_energy_ev": 0.000}
{"n2_c4_s5_h10_angle_degrees": 0, "torsional_energy_ev": 0.062}
{"n2_c4_s5_h10_angle_degrees": 15, "torsional_energy_ev": 0.000}
{"n2_c4_s5_h10_angle_degrees": 30, "torsional_energy_ev": 0.060}
{"n2_c4_s5_h10_angle_degrees": 45, "torsional_energy_ev": 0.132}
{"n2_c4_s5_h10_angle_degrees": 60, "torsional_energy_ev": 0.203}
{"n2_c4_s5_h10_angle_degrees": 75, "torsional_energy_ev": 0.263}
{"n2_c4_s5_h10_angle_degrees": 90, "torsional_energy_ev": 0.367}
{"n2_c4_s5_h10_angle_degrees": 105, "torsional_energy_ev": 0.377}
{"n2_c4_s5_h10_angle_degrees": 120, "torsional_energy_ev": 0.288}
{"n2_c4_s5_h10_angle_degrees": 135, "torsional_energy_ev": 0.241}
{"n2_c4_s5_h10_angle_degrees": 150, "torsional_energy_ev": 0.179}
{"n2_c4_s5_h10_angle_degrees": 165, "torsional_energy_ev": 0.125}
{"n2_c4_s5_h10_angle_degrees": 180, "torsional_energy_ev": 0.184}

C[P@@H][S@@](C)=O:

{"c1_p2_s3_c4_angle_degrees": -165, "torsional_energy_ev": 0.092}
{"c1_p2_s3_c4_angle_degrees": -150, "torsional_energy_ev": 0.117}
{"c1_p2_s3_c4_angle_degrees": -135, "torsional_energy_ev": 0.133}
{"c1_p2_s3_c4_angle_degrees": -120, "torsional_energy_ev": 0.106}
{"c1_p2_s3_c4_angle_degrees": -105, "torsional_energy_ev": 0.050}
{"c1_p2_s3_c4_angle_degrees": -90, "torsional_energy_ev": 0.006}
{"c1_p2_s3_c4_angle_degrees": -75, "torsional_energy_ev": 0.000}
{"c1_p2_s3_c4_angle_degrees": -60, "torsional_energy_ev": 0.047}
{"c1_p2_s3_c4_angle_degrees": -45, "torsional_energy_ev": 0.137}
{"c1_p2_s3_c4_angle_degrees": -30, "torsional_energy_ev": 0.242}
{"c1_p2_s3_c4_angle_degrees": -15, "torsional_energy_ev": 0.323}
{"c1_p2_s3_c4_angle_degrees": 0, "torsional_energy_ev": 0.348}
{"c1_p2_s3_c4_angle_degrees": 15, "torsional_energy_ev": 0.321}
{"c1_p2_s3_c4_angle_degrees": 30, "torsional_energy_ev": 0.276}
{"c1_p2_s3_c4_angle_degrees": 45, "torsional_energy_ev": 0.239}
{"c1_p2_s3_c4_angle_degrees": 60, "torsional_energy_ev": 0.220}
{"c1_p2_s3_c4_angle_degrees": 75, "torsional_energy_ev": 0.213}
{"c1_p2_s3_c4_angle_degrees": 90, "torsional_energy_ev": 0.227}
{"c1_p2_s3_c4_angle_degrees": 105, "torsional_energy_ev": 0.244}
{"c1_p2_s3_c4_angle_degrees": 120, "torsional_energy_ev": 0.231}
{"c1_p2_s3_c4_angle_degrees": 135, "torsional_energy_ev": 0.189}
{"c1_p2_s3_c4_angle_degrees": 150, "torsional_energy_ev": 0.139}
{"c1_p2_s3_c4_angle_degrees": 165, "torsional_energy_ev": 0.101}
{"c1_p2_s3_c4_angle_degrees": 180, "torsional_energy_ev": 0.084}

CCCN:

{"c1_c2_c3_n4_angle_degrees": -165, "torsional_energy_ev": 0.017}
{"c1_c2_c3_n4_angle_degrees": -150, "torsional_energy_ev": 0.064}
{"c1_c2_c3_n4_angle_degrees": -135, "torsional_energy_ev": 0.118}
{"c1_c2_c3_n4_angle_degrees": -120, "torsional_energy_ev": 0.146}
{"c1_c2_c3_n4_angle_degrees": -105, "torsional_energy_ev": 0.126}
{"c1_c2_c3_n4_angle_degrees": -90, "torsional_energy_ev": 0.070}
{"c1_c2_c3_n4_angle_degrees": -75, "torsional_energy_ev": 0.020}
{"c1_c2_c3_n4_angle_degrees": -60, "torsional_energy_ev": 0.008}
{"c1_c2_c3_n4_angle_degrees": -45, "torsional_energy_ev": 0.045}
{"c1_c2_c3_n4_angle_degrees": -30, "torsional_energy_ev": 0.118}
{"c1_c2_c3_n4_angle_degrees": -15, "torsional_energy_ev": 0.196}
{"c1_c2_c3_n4_angle_degrees": 0, "torsional_energy_ev": 0.235}
{"c1_c2_c3_n4_angle_degrees": 15, "torsional_energy_ev": 0.196}
{"c1_c2_c3_n4_angle_degrees": 30, "torsional_energy_ev": 0.118}
{"c1_c2_c3_n4_angle_degrees": 45, "torsional_energy_ev": 0.045}
{"c1_c2_c3_n4_angle_degrees": 60, "torsional_energy_ev": 0.008}
{"c1_c2_c3_n4_angle_degrees": 75, "torsional_energy_ev": 0.020}
{"c1_c2_c3_n4_angle_degrees": 90, "torsional_energy_ev": 0.070}
{"c1_c2_c3_n4_angle_degrees": 105, "torsional_energy_ev": 0.126}
{"c1_c2_c3_n4_angle_degrees": 120, "torsional_energy_ev": 0.146}
{"c1_c2_c3_n4_angle_degrees": 135, "torsional_energy_ev": 0.118}
{"c1_c2_c3_n4_angle_degrees": 150, "torsional_energy_ev": 0.064}
{"c1_c2_c3_n4_angle_degrees": 165, "torsional_energy_ev": 0.017}
{"c1_c2_c3_n4_angle_degrees": 180, "torsional_energy_ev": 0.000}

CP(C)C1C=CC=CC=C1:

{"c1_p2_c4_c5_angle_degrees": -165, "torsional_energy_ev": 0.058}
{"c1_p2_c4_c5_angle_degrees": -150, "torsional_energy_ev": 0.108}
{"c1_p2_c4_c5_angle_degrees": -135, "torsional_energy_ev": 0.147}
{"c1_p2_c4_c5_angle_degrees": -120, "torsional_energy_ev": 0.138}
{"c1_p2_c4_c5_angle_degrees": -105, "torsional_energy_ev": 0.098}
{"c1_p2_c4_c5_angle_degrees": -90, "torsional_energy_ev": 0.040}
{"c1_p2_c4_c5_angle_degrees": -75, "torsional_energy_ev": 0.000}
{"c1_p2_c4_c5_angle_degrees": -60, "torsional_energy_ev": 0.002}
{"c1_p2_c4_c5_angle_degrees": -45, "torsional_energy_ev": 0.044}
{"c1_p2_c4_c5_angle_degrees": -30, "torsional_energy_ev": 0.081}
{"c1_p2_c4_c5_angle_degrees": -15, "torsional_energy_ev": 0.125}
{"c1_p2_c4_c5_angle_degrees": 0, "torsional_energy_ev": 0.149}
{"c1_p2_c4_c5_angle_degrees": 15, "torsional_energy_ev": 0.125}
{"c1_p2_c4_c5_angle_degrees": 30, "torsional_energy_ev": 0.081}
{"c1_p2_c4_c5_angle_degrees": 45, "torsional_energy_ev": 0.044}
{"c1_p2_c4_c5_angle_degrees": 60, "torsional_energy_ev": 0.002}
{"c1_p2_c4_c5_angle_degrees": 75, "torsional_energy_ev": 0.000}
{"c1_p2_c4_c5_angle_degrees": 90, "torsional_energy_ev": 0.040}
{"c1_p2_c4_c5_angle_degrees": 105, "torsional_energy_ev": 0.098}
{"c1_p2_c4_c5_angle_degrees": 120, "torsional_energy_ev": 0.138}
{"c1_p2_c4_c5_angle_degrees": 135, "torsional_energy_ev": 0.147}
{"c1_p2_c4_c5_angle_degrees": 150, "torsional_energy_ev": 0.108}
{"c1_p2_c4_c5_angle_degrees": 165, "torsional_energy_ev": 0.058}
{"c1_p2_c4_c5_angle_degrees": 180, "torsional_energy_ev": 0.039}

CC#CC(C)(OC)OC:

{"c3_c4_o8_c9_angle_degrees": -165, "torsional_energy_ev": 0.018}
{"c3_c4_o8_c9_angle_degrees": -150, "torsional_energy_ev": 0.080}
{"c3_c4_o8_c9_angle_degrees": -135, "torsional_energy_ev": 0.151}
{"c3_c4_o8_c9_angle_degrees": -120, "torsional_energy_ev": 0.190}
{"c3_c4_o8_c9_angle_degrees": -105, "torsional_energy_ev": 0.173}
{"c3_c4_o8_c9_angle_degrees": -90, "torsional_energy_ev": 0.118}
{"c3_c4_o8_c9_angle_degrees": -75, "torsional_energy_ev": 0.060}
{"c3_c4_o8_c9_angle_degrees": -60, "torsional_energy_ev": 0.034}
{"c3_c4_o8_c9_angle_degrees": -45, "torsional_energy_ev": 0.037}
{"c3_c4_o8_c9_angle_degrees": -30, "torsional_energy_ev": 0.060}
{"c3_c4_o8_c9_angle_degrees": -15, "torsional_energy_ev": 0.081}
{"c3_c4_o8_c9_angle_degrees": 0, "torsional_energy_ev": 0.093}
{"c3_c4_o8_c9_angle_degrees": 15, "torsional_energy_ev": 0.081}
{"c3_c4_o8_c9_angle_degrees": 30, "torsional_energy_ev": 0.060}
{"c3_c4_o8_c9_angle_degrees": 45, "torsional_energy_ev": 0.037}
{"c3_c4_o8_c9_angle_degrees": 60, "torsional_energy_ev": 0.034}
{"c3_c4_o8_c9_angle_degrees": 75, "torsional_energy_ev": 0.060}
{"c3_c4_o8_c9_angle_degrees": 90, "torsional_energy_ev": 0.118}
{"c3_c4_o8_c9_angle_degrees": 105, "torsional_energy_ev": 0.173}
{"c3_c4_o8_c9_angle_degrees": 120, "torsional_energy_ev": 0.190}
{"c3_c4_o8_c9_angle_degrees": 135, "torsional_energy_ev": 0.151}
{"c3_c4_o8_c9_angle_degrees": 150, "torsional_energy_ev": 0.080}
{"c3_c4_o8_c9_angle_degrees": 165, "torsional_energy_ev": 0.018}
{"c3_c4_o8_c9_angle_degrees": 180, "torsional_energy_ev": 0.000}

C=Cc1cccc(C(=C)C)c1:

{"c6_c7_c8_c9_angle_degrees": -165, "torsional_energy_ev": 0.012}
{"c6_c7_c8_c9_angle_degrees": -150, "torsional_energy_ev": 0.002}
{"c6_c7_c8_c9_angle_degrees": -135, "torsional_energy_ev": 0.011}
{"c6_c7_c8_c9_angle_degrees": -120, "torsional_energy_ev": 0.036}
{"c6_c7_c8_c9_angle_degrees": -105, "torsional_energy_ev": 0.069}
{"c6_c7_c8_c9_angle_degrees": -90, "torsional_energy_ev": 0.085}
{"c6_c7_c8_c9_angle_degrees": -75, "torsional_energy_ev": 0.070}
{"c6_c7_c8_c9_angle_degrees": -60, "torsional_energy_ev": 0.041}
{"c6_c7_c8_c9_angle_degrees": -45, "torsional_energy_ev": 0.013}
{"c6_c7_c8_c9_angle_degrees": -30, "torsional_energy_ev": 0.000}
{"c6_c7_c8_c9_angle_degrees": -15, "torsional_energy_ev": 0.004}
{"c6_c7_c8_c9_angle_degrees": 0, "torsional_energy_ev": 0.011}
{"c6_c7_c8_c9_angle_degrees": 15, "torsional_energy_ev": 0.004}
{"c6_c7_c8_c9_angle_degrees": 30, "torsional_energy_ev": 0.000}
{"c6_c7_c8_c9_angle_degrees": 45, "torsional_energy_ev": 0.013}
{"c6_c7_c8_c9_angle_degrees": 60, "torsional_energy_ev": 0.041}
{"c6_c7_c8_c9_angle_degrees": 75, "torsional_energy_ev": 0.070}
{"c6_c7_c8_c9_angle_degrees": 90, "torsional_energy_ev": 0.085}
{"c6_c7_c8_c9_angle_degrees": 105, "torsional_energy_ev": 0.069}
{"c6_c7_c8_c9_angle_degrees": 120, "torsional_energy_ev": 0.036}
{"c6_c7_c8_c9_angle_degrees": 135, "torsional_energy_ev": 0.011}
{"c6_c7_c8_c9_angle_degrees": 150, "torsional_energy_ev": 0.002}
{"c6_c7_c8_c9_angle_degrees": 165, "torsional_energy_ev": 0.012}
{"c6_c7_c8_c9_angle_degrees": 180, "torsional_energy_ev": 0.021}